Vibrations, computed (gas phase, harmonic)

C/N=C(/Cc1ccncc1)OC(F)(F)F, C9H9F3N2O

Harmonic vibrations (cm^-1): 21, 32, 48, 56, 68, 93, 160, 203, 229, 262, 322, 371, 385, 432, 457, 484, 529, 550, 599, 624, 678, 716, 719, 760, 798, 827, 859, 890, 932, 973, 985, 1006, 1009, 1055, 1094, 1108, 1115, 1135, 1184, 1211, 1229, 1233, 1245, 1269, 1290, 1301, 1336, 1380, 1444, 1448, 1487, 1495, 1514, 1532, 1613, 1647, 1768, 3042, 3084, 3112, 3137, 3151, 3172, 3174, 3193, 3196
Zero-point energy: 110.7 kcal/mol
Entropy at 298.15 K (vibrations below 60 cm^-1 counted as 60): 497.3 J/(mol K)
Rotational constants (GHz): 0.921, 0.426, 0.337

C/N=C(\Cc1ccncc1)OC(F)(F)F, C9H9F3N2O

Harmonic vibrations (cm^-1): 9, 20, 37, 75, 99, 116, 153, 191, 247, 273, 323, 375, 382, 394, 442, 489, 512, 544, 610, 633, 676, 689, 738, 767, 802, 838, 850, 884, 918, 972, 986, 1005, 1009, 1094, 1104, 1111, 1133, 1159, 1188, 1217, 1236, 1246, 1255, 1257, 1281, 1293, 1346, 1381, 1447, 1449, 1479, 1499, 1517, 1533, 1611, 1647, 1778, 3032, 3070, 3109, 3119, 3126, 3172, 3175, 3189, 3194
Zero-point energy: 110.8 kcal/mol
Entropy at 298.15 K (vibrations below 60 cm^-1 counted as 60): 491.8 J/(mol K)
Rotational constants (GHz): 1.254, 0.320, 0.294

C/N=C(\Cc1ccncc1)[S@](C)=O, C9H12N2OS

Harmonic vibrations (cm^-1): 20, 62, 72, 90, 118, 166, 186, 213, 221, 263, 297, 336, 371, 387, 399, 439, 499, 515, 626, 678, 691, 718, 769, 817, 860, 901, 906, 954, 978, 987, 1006, 1007, 1015, 1078, 1095, 1100, 1116, 1126, 1157, 1216, 1234, 1245, 1277, 1323, 1330, 1373, 1436, 1447, 1460, 1470, 1473, 1491, 1513, 1530, 1609, 1644, 1720, 3029, 3050, 3066, 3103, 3122, 3130, 3159, 3169, 3170, 3173, 3189, 3192
Zero-point energy: 125.2 kcal/mol
Entropy at 298.15 K (vibrations below 60 cm^-1 counted as 60): 480.2 J/(mol K)
Rotational constants (GHz): 1.058, 0.534, 0.419

C/N=C(/Cc1ccncc1)[Si](C)(C)C, C11H18N2Si

Harmonic vibrations (cm^-1): 20, 30, 52, 70, 99, 116, 142, 155, 174, 191, 194, 208, 232, 234, 249, 270, 317, 345, 386, 473, 481, 493, 586, 639, 662, 680, 687, 700, 707, 754, 772, 782, 813, 844, 866, 869, 872, 893, 912, 982, 1005, 1008, 1048, 1090, 1093, 1106, 1116, 1176, 1224, 1227, 1243, 1264, 1290, 1291, 1299, 1311, 1372, 1437, 1445, 1456, 1460, 1462, 1467, 1470, 1474, 1480, 1490, 1510, 1530, 1607, 1644, 1656, 3024, 3027, 3027, 3029, 3041, 3094, 3100, 3104, 3106, 3108, 3110, 3120, 3122, 3127, 3168, 3171, 3187, 3195
Zero-point energy: 168.1 kcal/mol
Entropy at 298.15 K (vibrations below 60 cm^-1 counted as 60): 546.0 J/(mol K)
Rotational constants (GHz): 0.997, 0.399, 0.360

C/N=C(\Cl)CC(C)C, C6H12ClN

Harmonic vibrations (cm^-1): 34, 40, 72, 127, 224, 242, 249, 269, 313, 356, 404, 423, 528, 568, 657, 838, 897, 936, 959, 981, 1000, 1097, 1108, 1152, 1167, 1185, 1203, 1263, 1317, 1378, 1383, 1410, 1426, 1439, 1472, 1490, 1492, 1501, 1510, 1512, 1515, 1751, 3028, 3031, 3036, 3043, 3048, 3100, 3102, 3106, 3109, 3114, 3116, 3148
Zero-point energy: 108.5 kcal/mol
Entropy at 298.15 K (vibrations below 60 cm^-1 counted as 60): 418.5 J/(mol K)
Rotational constants (GHz): 2.710, 0.986, 0.859

C/N=C(/Cl)CCc1ccccc1, C10H12ClN

Harmonic vibrations (cm^-1): 41, 49, 71, 92, 118, 170, 254, 290, 331, 354, 398, 412, 431, 500, 552, 627, 634, 667, 712, 769, 780, 861, 899, 920, 953, 988, 989, 1006, 1019, 1046, 1050, 1091, 1108, 1128, 1157, 1173, 1199, 1200, 1234, 1240, 1327, 1346, 1367, 1373, 1439, 1482, 1488, 1490, 1497, 1519, 1534, 1632, 1654, 1735, 3033, 3054, 3068, 3104, 3105, 3122, 3129, 3164, 3174, 3186, 3196, 3207
Zero-point energy: 124.3 kcal/mol
Entropy at 298.15 K (vibrations below 60 cm^-1 counted as 60): 451.6 J/(mol K)
Rotational constants (GHz): 1.471, 0.524, 0.505